## Computed conformers (isolated molecules, atoms numbered as in the SMILES, hydrogens last, from a machine-learned potential, ±0.4 kJ/mol)

### CC(=O)N[C@@H]1C[C@@H]2C[C@@]23[C@H](CC[C@H]3C(N)=O)N1

conformer: shape, ΔE (kJ/mol)
1: C1-C2-N4-C5 179°; C2-N4-C5-C6 -167°; C12-C13-C14-N15 35°; C13-C14-N15-H34 24°; N4 on C5 equatorial; C8 on C7 equatorial; C8 on C9 equatorial; C13 on C9 axial; C11 on C10 equatorial; hydrogen bond N15-H···N17 2.24 Å; hydrogen bond N17-H···O3 2.30 Å, 0.0
2: C1-C2-N4-C5 178°; C2-N4-C5-C6 74°; C12-C13-C14-N15 23°; C13-C14-N15-H34 173°; N4 on C5 equatorial; C8 on C7 equatorial; C8 on C9 equatorial; C13 on C9 axial; C11 on C10 equatorial; hydrogen bond N15-H···O3 1.96 Å; hydrogen bond N17-H···O3 2.19 Å, 2.8
3: C1-C2-N4-C5 -176°; C2-N4-C5-C6 -127°; C12-C13-C14-N15 -143°; C13-C14-N15-H34 -180°, 4.5

### CC(=O)N[C@@H]1C[C@@H]2C[C@]23[C@H](CC[C@@H]3C(N)=O)N1

1: C1-C2-N4-C5 -174°; C2-N4-C5-C6 -171°; C12-C13-C14-N15 82°; C13-C14-N15-H34 -170°, 0.0
2: C1-C2-N4-C5 174°; C2-N4-C5-C6 -87°; C12-C13-C14-N15 -150°; C13-C14-N15-H34 15°, 0.7
3: C1-C2-N4-C5 173°; C2-N4-C5-C6 73°; C12-C13-C14-N15 146°; C13-C14-N15-H34 -179°; hydrogen bond N17-H···O3 2.27 Å, 2.0
4: C1-C2-N4-C5 -180°; C2-N4-C5-C6 -107°; C12-C13-C14-N15 154°; C13-C14-N15-H34 170°, 2.4
5: C1-C2-N4-C5 13°; C2-N4-C5-C6 -149°; C12-C13-C14-N15 148°; C13-C14-N15-H34 -11°, 7.5

### CC(=O)N[C@@H]1C[C@@H]2CCC[C@@H]2[C@@H]2CCC[C@@H]21

1: C1-C2-N4-C5 178°; C2-N4-C5-C6 -81°; N4 on C5 equatorial; C8 on C7 equatorial; C10 on C11 axial; C13 on C12 equatorial; C15 on C16 axial, 0.0
2: C1-C2-N4-C5 177°; C2-N4-C5-C6 -78°, 7.1
3: C1-C2-N4-C5 13°; C2-N4-C5-C6 -150°; N4 on C5 equatorial; C8 on C7 equatorial; C10 on C11 axial; C13 on C12 equatorial; C15 on C16 axial, 10.9
4: C1-C2-N4-C5 -178°; C2-N4-C5-C6 46°; N4 on C5 equatorial; C8 on C7 equatorial; C10 on C11 axial; C13 on C12 equatorial; C15 on C16 axial, 12.5

### CC(=O)N[C@@H]1C[C@@H]2CCC[C@H]2[C@H]2CCC[C@@H]21

1: C1-C2-N4-C5 -178°; C2-N4-C5-C6 -142°, 0.0
2: C1-C2-N4-C5 179°; C2-N4-C5-C6 -74°, 1.4
3: C1-C2-N4-C5 179°; C2-N4-C5-C6 55°, 7.5

### CC(=O)NC1C[C@@H]2CCCC[C@H]2C1

1: C1-C2-N4-C5 178°; C2-N4-C5-C6 77°; C6 on C7 equatorial; C13 on C12 equatorial, 0.0
2: C1-C2-N4-C5 -177°; C2-N4-C5-C6 64°; C6 on C7 equatorial; C13 on C12 equatorial, 1.6
3: C1-C2-N4-C5 10°; C2-N4-C5-C6 76°; C6 on C7 equatorial; C13 on C12 equatorial, 9.2
4: C1-C2-N4-C5 -11°; C2-N4-C5-C6 -82°; C6 on C7 equatorial; C13 on C12 equatorial, 11.6
5: C1-C2-N4-C5 -13°; C2-N4-C5-C6 -77°; C6 on C7 equatorial; C13 on C12 equatorial, 11.6

### CC(=O)N[C@H]1C[C@H]2CCCC[C@H]2C1

1: C1-C2-N4-C5 -180°; C2-N4-C5-C6 74°; C6 on C7 equatorial; C13 on C12 axial, 0.0
2: C1-C2-N4-C5 178°; C2-N4-C5-C6 -61°; C6 on C7 equatorial; C13 on C12 axial, 1.7
3: C1-C2-N4-C5 12°; C2-N4-C5-C6 77°; C6 on C7 equatorial; C13 on C12 axial, 9.3